Bond lengths and angles of O=CCNC(=O)OCC1CC1, computed (gas phase, atoms numbered as in the SMILES, hydrogens last)

bond: length (Å)
- O1=C2: 1.207
- C2-C3: 1.501
- C3-N4: 1.430
- N4-C5: 1.353
- C5=O6: 1.212
- C5-O7: 1.347
- O7-C8: 1.439
- C8-C9: 1.494
- C9-C10: 1.502
- C10-C11: 1.502
- C11-C9: 1.504

angle: value (degrees)
- O1-C2-C3: 123.5
- C2-C3-N4: 110.2
- C3-N4-C5: 120.4
- N4-C5-O6: 124.1
- N4-C5-O7: 110.3
- O6-C5-O7: 125.6
- C5-O7-C8: 115.7
- O7-C8-C9: 111.3
- C8-C9-C10: 119.2
- C8-C9-C11: 117.9
- C10-C9-C11: 60.0
- C9-C10-C11: 60.1
- C10-C11-C9: 60.0